## Bond dissociation enthalpies (computed, isolated molecules, 298.15 K, some bonds left out, machine-learned potential, ±0.6 kcal/mol)

### N#Cc1ccc(COC=CC(F)F)cc1

| bond | radicals formed | bond dissociation enthalpy (kcal/mol) |
| --- | --- | --- |
| C-O | [CH2]c1ccc(C#N)cc1 + [O]C=CC(F)F | 53.7 |
| C-H | N#Cc1ccc([CH]OC=CC(F)F)cc1 + hydrogen atom ([H]) | 84.9 |
| C-H | N#Cc1ccc(COC=C[C](F)F)cc1 + hydrogen atom ([H]) | 94.3 |
| C-C | N#Cc1cc[c]cc1 + [CH2]OC=CC(F)F | 101.3 |
| C-O | N#Cc1ccc(C[O])cc1 + [CH]=CC(F)F | 101.7 |
| C-C | [CH]=COCc1ccc(C#N)cc1 + F[CH]F | 106.5 |
| C-F | N#Cc1ccc(COC=C[CH]F)cc1 + fluorine atom ([F]) | 106.8 |
| C-H | N#Cc1ccc(CO[C]=CC(F)F)cc1 + hydrogen atom ([H]) | 110.6 |
| C-H | N#Cc1c[c]c(COC=CC(F)F)cc1 + hydrogen atom ([H]) | 113.4 |
| C-H | N#Cc1ccc(COC=[C]C(F)F)cc1 + hydrogen atom ([H]) | 113.5 |
| C-H | N#Cc1[c]cc(COC=CC(F)F)cc1 + hydrogen atom ([H]) | 114.7 |
| C-C | [C]#N + FC(F)C=COCc1cc[c]cc1 | 133.4 |

### CNc1ncsn1

| bond | radicals formed | bond dissociation enthalpy (kcal/mol) |
| --- | --- | --- |
| C-N | methyl radical ([CH3]) + [NH]c1ncsn1 | 80.6 |
| C-H | [CH2]Nc1ncsn1 + hydrogen atom ([H]) | 92.6 |
| N-H | C[N]c1ncsn1 + hydrogen atom ([H]) | 96.0 |
| C-N | C[NH] + [c]1ncsn1 | 109.1 |
| C-H | CNc1n[c]sn1 + hydrogen atom ([H]) | 112.5 |

### C#CC(OC)C(C)c1cc(C(C)CS(C)(=O)=O)c(CCO)nn1

| bond | radicals formed | bond dissociation enthalpy (kcal/mol) |
| --- | --- | --- |
| C-C | C#C[CH]OC + C[CH]c1cc(C(C)CS(C)(=O)=O)c(CCO)nn1 | 64.7 |
| C-S | C#CC(OC)C(C)c1cc(C(C)C[S](=O)=O)c(CCO)nn1 + methyl radical ([CH3]) | 72.3 |
| C-S | C#CC(OC)C(C)c1cc(C([CH2])C)c(CCO)nn1 + C[S](=O)=O | 72.4 |
| C-O | C#C[CH]C(C)c1cc(C(C)CS(C)(=O)=O)c(CCO)nn1 + methoxy radical (C[O]) | 75.3 |
| C-C | C#CC(OC)C(C)c1cc([CH]CS(C)(=O)=O)c(CCO)nn1 + methyl radical ([CH3]) | 76.7 |
| C-C | C#CC(OC)C(C)c1cc([CH]C)c(CCO)nn1 + [CH2]S(C)(=O)=O | 78.2 |
| C-C | C#CC(OC)C(C)c1cc(C(C)CS(C)(=O)=O)c([CH2])nn1 + [CH2]O | 78.5 |
| C-C | C#CC([CH]c1cc(C(C)CS(C)(=O)=O)c(CCO)nn1)OC + methyl radical ([CH3]) | 82.6 |
| C-H | C#C[C](OC)C(C)c1cc(C(C)CS(C)(=O)=O)c(CCO)nn1 + hydrogen atom ([H]) | 84.3 |
| C-O | C#CC([O])C(C)c1cc(C(C)CS(C)(=O)=O)c(CCO)nn1 + methyl radical ([CH3]) | 86.0 |
| C-H | C#CC(OC)[C](C)c1cc(C(C)CS(C)(=O)=O)c(CCO)nn1 + hydrogen atom ([H]) | 89.6 |
| C-H | C#CC(OC)C(C)c1cc(C(C)CS(C)(=O)=O)c([CH]CO)nn1 + hydrogen atom ([H]) | 89.9 |
| C-H | C#CC(OC)C(C)c1cc([C](C)CS(C)(=O)=O)c(CCO)nn1 + hydrogen atom ([H]) | 91.1 |
| C-H | C#CC(OC)C(C)c1cc(C(C)CS(C)(=O)=O)c(C[CH]O)nn1 + hydrogen atom ([H]) | 92.6 |
| C-O | C#CC(OC)C(C)c1cc(C(C)CS(C)(=O)=O)c(C[CH2])nn1 + hydroxyl radical ([OH]) | 96.6 |
| C-C | C#CC(OC)C(C)c1c[c]c(CCO)nn1 + C[CH]CS(C)(=O)=O | 97.6 |
| C-H | C#CC(O[CH2])C(C)c1cc(C(C)CS(C)(=O)=O)c(CCO)nn1 + hydrogen atom ([H]) | 97.7 |
| C-H | C#CC(OC)C(C)c1cc(C(C)[CH]S(C)(=O)=O)c(CCO)nn1 + hydrogen atom ([H]) | 99.7 |
| C-C | C#CC(OC)C(C)c1cc(C(C)CS(C)(=O)=O)[c]nn1 + [CH2]CO | 100.4 |
| C-H | C#CC(OC)C(C)c1cc(C([CH2])CS(C)(=O)=O)c(CCO)nn1 + hydrogen atom ([H]) | 101.2 |
| C-H | C#CC(OC)C([CH2])c1cc(C(C)CS(C)(=O)=O)c(CCO)nn1 + hydrogen atom ([H]) | 102.4 |
| C-C | C#CC([CH]C)OC + CC(CS(C)(=O)=O)c1c[c]nnc1CCO | 102.8 |
| C-H | C#CC(OC)C(C)c1cc(C(C)CS([CH2])(=O)=O)c(CCO)nn1 + hydrogen atom ([H]) | 103.7 |
| O-H | C#CC(OC)C(C)c1cc(C(C)CS(C)(=O)=O)c(CC[O])nn1 + hydrogen atom ([H]) | 104.9 |
| C-H | C#CC(OC)C(C)c1[c]c(C(C)CS(C)(=O)=O)c(CCO)nn1 + hydrogen atom ([H]) | 109.9 |
| C-C | [C]#C + CO[CH]C(C)c1cc(C(C)CS(C)(=O)=O)c(CCO)nn1 | 120.4 |
| C-H | [C]#CC(OC)C(C)c1cc(C(C)CS(C)(=O)=O)c(CCO)nn1 + hydrogen atom ([H]) | 133.1 |

### CC(=O)OC1CCCC(C(N)=O)N1

| bond | radicals formed | bond dissociation enthalpy (kcal/mol) |
| --- | --- | --- |
| C-C | CC(=O)OC1CCC[CH]N1 + N[C]=O | 82.1 |
| C-O | CC([O])=O + NC(=O)C1CCC[CH]N1 | 89.8 |
| C-C | methyl radical ([CH3]) + NC(=O)C1CCCC(O[C]=O)N1 | 93.6 |
| C-H | CC(=O)O[C]1CCCC(C(N)=O)N1 + hydrogen atom ([H]) | 96.8 |
| N-H | CC(=O)OC1CCCC(C(N)=O)[N]1 + hydrogen atom ([H]) | 97.3 |
| C-H | CC(=O)OC1C[CH]CC(C(N)=O)N1 + hydrogen atom ([H]) | 99.8 |
| C-H | CC(=O)OC1CC[CH]C(C(N)=O)N1 + hydrogen atom ([H]) | 100.2 |
| C-N | CC(=O)OC1CCCC([C]=O)N1 + amino radical ([NH2]) | 101.0 |
| C-H | CC(=O)OC1[CH]CCC(C(N)=O)N1 + hydrogen atom ([H]) | 101.2 |
| C-O | acetyl radical (C[C]=O) + NC(=O)C1CCCC([O])N1 | 102.0 |
| C-H | [CH2]C(=O)OC1CCCC(C(N)=O)N1 + hydrogen atom ([H]) | 103.0 |
| N-H | CC(=O)OC1CCCC(C([NH])=O)N1 + hydrogen atom ([H]) | 115.7 |